Binding of pairs of molecules, computed (gas phase, best geometry found, against the relaxed molecules far apart, ±0.4 kJ/mol)

pair: binding energy (kJ/mol) | closest contact
- Cl[P@@H]CBr with bromomethane (CBr): 16 | Cl···H 2.85 Å
- [SiH3]C(Cl)Cl with uracil (O=c1cc[nH]c(=O)[nH]1): 29 | H···O 2.35 Å
- CC(=O)P(C)C with dimethylamine (CNC): 36 | O···H 2.34 Å